Computed forces (±0.2 kcal/mol/Å), one bond to hydrogen stretched or pressed. Atoms in the order of the SMILES, hydrogens last

molecule	bond	relaxed length (Å)	length (Å)	force on H, away from its neighbour (kcal/mol/Å)	energy above the relaxed shape (kcal/mol)
C=C[C@H](OC(=O)Cc1ccc(Cl)cc1)C(C)C	C2–H20	1.085	0.998	88.7	3.6
CC#CC#CCC(=O)O	O9–H15	0.965	1.255	-131.8	26.3
CS(=O)(=O)[C@H]1CC[C@@H](C(=O)O)C1=O	C7–H20	1.085	0.956	149.4	8.5